**Reaction enthalpies from bond strengths (computed, gas phase, 298.15 K, bond dissociation enthalpies in kJ/mol, ±2 kJ/mol)**

Nc1ccc(C2CC2[N+](=O)[O-])cc1 + [H][H] (hydrogen) → Nc1ccccc1 (aniline) + O=[N+]([O-])C1CC1 (nitrocyclopropane): ΔH -22 kJ/mol
  broken: C-C in Nc1ccc(C2CC2[N+](=O)[O-])cc1 477, H-H in [H][H] (hydrogen) 435
  formed: C-H in Nc1ccccc1 (aniline) 475, C-H in O=[N+]([O-])C1CC1 (nitrocyclopropane) 459

NCOCN + C (methane) → CC(N)OCN + [H][H] (hydrogen): ΔH 38 kJ/mol
  broken: C-H in NCOCN 398, C-H in C (methane) 438
  formed: C-C in CC(N)OCN 363, H-H in [H][H] (hydrogen) 435

CCOC(=O)NCC=O + ClCl (chlorine) → CCOC(=O)NC(Cl)C=O + Cl (hydrogen chloride): ΔH -122 kJ/mol
  broken: C-H in CCOC(=O)NCC=O 331, Cl-Cl in ClCl (chlorine) 242
  formed: C-Cl in CCOC(=O)NC(Cl)C=O 264, H-Cl in Cl (hydrogen chloride) 431